Calculated reaction enthalpies from bond strengths (isolated molecules, 298.15 K, bond dissociation enthalpies in kJ/mol, from a machine-learned potential, ±2 kJ/mol)

COC(=O)C(O)C(=O)OCCO + O → COO + O=CC(O)C(=O)OCCO: ΔH 352.1 kJ/mol
  broken: O-C in COC(=O)C(O)C(=O)OCCO 422.5, O-H in O 496.4
  formed: O-O in COO 184.3, C-H in O=CC(O)C(=O)OCCO 382.5

N#CCNCC(F)(F)F + S → FC(F)(F)CS + N#CCN: ΔH -5.1 kJ/mol
  broken: C-N in N#CCNCC(F)(F)F 359.7, S-H in S 380.5
  formed: C-S in FC(F)(F)CS 315.7, N-H in N#CCN 429.6

COCC(=O)C(=O)S(C)(=O)=O + N → CS(N)(=O)=O + COCC(=O)C=O: ΔH -24.8 kJ/mol
  broken: S-C in COCC(=O)C(=O)S(C)(=O)=O 216.9, N-H in N 448.6
  formed: S-N in CS(N)(=O)=O 328.2, C-H in COCC(=O)C=O 362.1